Conformers (calculated, isolated molecules, atoms numbered as in the SMILES, hydrogens last, ±0.4 kJ/mol)

C#C[C@H]([C@H](CC)c1conn1)[P@](C)[C@@H](F)[C@@H](O)CN

conformer	shape	ΔE (kJ/mol)
1	C2-C3-C4-C5 56°; C3-C4-C5-C6 170°; C3-C4-C7-C8 75°; C2-C3-P12-C13 -75°; C3-P12-C14-F15 41°	0.0
2	C2-C3-C4-C5 57°; C3-C4-C5-C6 173°; C3-C4-C7-C8 -95°; C2-C3-P12-C13 25°; C3-P12-C14-F15 60°; hydrogen bond O17-H···N19 2.22 Å	2.3
3	C2-C3-C4-C5 171°; C3-C4-C5-C6 175°; C3-C4-C7-C8 -117°; C2-C3-P12-C13 46°; C3-P12-C14-F15 174°; hydrogen bond O17-H···N19 2.12 Å	2.4
4	C2-C3-C4-C5 52°; C3-C4-C5-C6 56°; C3-C4-C7-C8 -100°; C2-C3-P12-C13 32°; C3-P12-C14-F15 72°; hydrogen bond O17-H···N19 1.99 Å	7.2
5	C2-C3-C4-C5 56°; C3-C4-C5-C6 172°; C3-C4-C7-C8 -96°; C2-C3-P12-C13 24°; C3-P12-C14-F15 62°; hydrogen bond O17-H···N19 2.11 Å	7.4

C#C[C@H]([C@H](CC)c1conn1)[P@@](C)[C@@H](F)[C@H](O)CN

conformer	shape	ΔE (kJ/mol)
1	C2-C3-C4-C5 58°; C3-C4-C5-C6 170°; C3-C4-C7-C8 67°; C2-C3-P12-C13 180°; C3-P12-C14-F15 -48°	0.0
2	C2-C3-C4-C5 55°; C3-C4-C5-C6 58°; C3-C4-C7-C8 30°; C2-C3-P12-C13 174°; C3-P12-C14-F15 47°; hydrogen bond O17-H···N19 2.12 Å	1.8
3	C2-C3-C4-C5 58°; C3-C4-C5-C6 171°; C3-C4-C7-C8 65°; C2-C3-P12-C13 -169°; C3-P12-C14-F15 95°	6.7
4	C2-C3-C4-C5 -174°; C3-C4-C5-C6 -55°; C3-C4-C7-C8 -126°; C2-C3-P12-C13 -55°; C3-P12-C14-F15 53°; hydrogen bond O17-H···N19 2.11 Å	7.1
5	C2-C3-C4-C5 61°; C3-C4-C5-C6 171°; C3-C4-C7-C8 -114°; C2-C3-P12-C13 68°; C3-P12-C14-F15 -61°; hydrogen bond O17-H···N19 2.09 Å	7.9

O=CC(=O)CC(=O)Oc1ccccc1

conformer	shape	ΔE (kJ/mol)
1	O1-C2-C3-O4 167°; C2-C3-C5-C6 -57°; C3-C5-C6-O7 -25°; C5-C6-O8-C9 -178°; C6-O8-C9-C10 -120°	0.0
2	O1-C2-C3-O4 166°; C2-C3-C5-C6 -63°; C3-C5-C6-O7 -15°; C5-C6-O8-C9 -180°; C6-O8-C9-C10 62°	0.0
3	O1-C2-C3-O4 -176°; C2-C3-C5-C6 55°; C3-C5-C6-O7 -151°; C5-C6-O8-C9 -176°; C6-O8-C9-C10 69°	0.8
4	O1-C2-C3-O4 164°; C2-C3-C5-C6 -69°; C3-C5-C6-O7 -4°; C5-C6-O8-C9 179°; C6-O8-C9-C10 -65°	1.1
5	O1-C2-C3-O4 -178°; C2-C3-C5-C6 -179°; C3-C5-C6-O7 -96°; C5-C6-O8-C9 -172°; C6-O8-C9-C10 -110°	2.6